**Calculated reaction energies (gas phase, 298.15 K, from a machine-learned potential, ±0.7 kcal/mol)**

| reaction | type | ΔH (kcal/mol) | ΔG (kcal/mol) |
| --- | --- | --- | --- |
| CC(=O)CC=COO + Br ⇌ CC(=O)CC(Br)COO | addition of hydrogen bromide to the C=C bond | -14.1 | -3.0 |
| CC(=O)CC=COO + Cl ⇌ CC(=O)CCC(Cl)OO | addition of hydrogen chloride to the C=C bond | -17.8 | -7.7 |
| NS(=O)(=O)C[N+](=O)[O-] + 3 [H][H] ⇌ NCS(N)(=O)=O + 2 O | reduction of the nitro group with hydrogen | -114.0 | -110.8 |
| NS(=O)(=O)C[N+](=O)[O-] + ClCl ⇌ NS(=O)(=O)C(Cl)[N+](=O)[O-] + Cl | chlorination of a saturated carbon | -22.5 | -21.8 |
| C#CCC=C(C1CC1)N(C)C + C ⇌ C#C + CCC=C(C1CC1)N(C)C | exchange of groups with methane | 7.3 | 7.0 |
| C#CCC=C(C1CC1)N(C)C + Cl ⇌ C#CCC(Cl)C(C1CC1)N(C)C | addition of hydrogen chloride to the C=C bond | -9.9 | 1.2 |
| COC(=O)CNC(=O)OCC(F)(F)F + O ⇌ CO + O=C(O)CNC(=O)OCC(F)(F)F | hydrolysis of the C(=O)-O bond | 5.3 | 4.1 |
| COC(=O)CNC(=O)OCC(F)(F)F + ClCl ⇌ COC(=O)CNC(=O)OC(Cl)C(F)(F)F + Cl | chlorination of a saturated carbon | -26.3 | -25.5 |
| O=CN1CC(O)CC1=O ⇌ O=CN1C=CCC1=O + O | loss of water | 9.0 | -2.2 |
| O=CN1CC(O)CC1=O + OO ⇌ O=C(O)N1CC(O)CC1=O + O | oxidation of the C(=O)-H group with hydrogen peroxide | -85.3 | -83.3 |
| C=CCNC(=O)c1cccc(N(C)C)c1 + O[N+](=O)[O-] ⇌ C=CCNC(=O)c1cccc(N(C)C)c1[N+](=O)[O-] + O | nitration of the aromatic ring with nitric acid | -22.4 | -20.5 |
| C=CCNC(=O)c1cccc(N(C)C)c1 + Br ⇌ CN(C)c1cccc(C(=O)NCCCBr)c1 | addition of hydrogen bromide to the C=C bond | -18.4 | -6.7 |